Calculated conformers (gas phase, atoms numbered as in the SMILES, hydrogens last, from a machine-learned potential, ±0.4 kJ/mol):

OC[C@H]1CC[C@@H]([C@H]2CO2)C1:

conformer	shape	ΔE (kJ/mol)
1	H11-O1-C2-C3 -59°; O1-C2-C3-C4 -50°; C5-C6-C7-C8 -15°; hydrogen bond O1-H···O9 1.99 Å	0.00
2	H11-O1-C2-C3 56°; O1-C2-C3-C4 -72°; C5-C6-C7-C8 -49°; hydrogen bond O1-H···O9 2.10 Å	3.69
3	H11-O1-C2-C3 -176°; O1-C2-C3-C4 -59°; C5-C6-C7-C8 87°	5.98
4	H11-O1-C2-C3 -179°; O1-C2-C3-C4 -61°; C5-C6-C7-C8 -143°	6.42
5	H11-O1-C2-C3 -179°; O1-C2-C3-C4 -179°; C5-C6-C7-C8 -148°	7.35

OC[C@H]1CC[C@H](CCl)C1:

conformer	shape	ΔE (kJ/mol)
1	H10-O1-C2-C3 -175°; O1-C2-C3-C4 -62°; C5-C6-C7-Cl8 180°	0.00
2	H10-O1-C2-C3 -70°; O1-C2-C3-C4 -60°; C5-C6-C7-Cl8 180°	0.17
3	H10-O1-C2-C3 -179°; O1-C2-C3-C4 62°; C5-C6-C7-Cl8 177°	0.66
4	H10-O1-C2-C3 -180°; O1-C2-C3-C4 -60°; C5-C6-C7-Cl8 -63°	0.85
5	H10-O1-C2-C3 -180°; O1-C2-C3-C4 62°; C5-C6-C7-Cl8 63°	1.16

OC[C@H]1CC[C@H](CF)C1:

conformer	shape	ΔE (kJ/mol)
1	H10-O1-C2-C3 179°; O1-C2-C3-C4 -63°; C5-C6-C7-F8 -59°	0.00
2	H10-O1-C2-C3 -179°; O1-C2-C3-C4 179°; C5-C6-C7-F8 62°	0.33
3	H10-O1-C2-C3 180°; O1-C2-C3-C4 61°; C5-C6-C7-F8 179°	0.50
4	H10-O1-C2-C3 -70°; O1-C2-C3-C4 -60°; C5-C6-C7-F8 -179°	0.55
5	H10-O1-C2-C3 -60°; O1-C2-C3-C4 64°; C5-C6-C7-F8 -61°	0.72

OC[C@H]1CC[C@@H](Oc2ccccc2)C1:

conformer	shape	ΔE (kJ/mol)
1	H15-O1-C2-C3 -30°; O1-C2-C3-C4 -54°; C5-C6-O7-C8 -71°; C6-O7-C8-C9 -12°	0.00
2	H15-O1-C2-C3 -64°; O1-C2-C3-C4 63°; C5-C6-O7-C8 -171°; C6-O7-C8-C9 -1°	6.26
3	H15-O1-C2-C3 -65°; O1-C2-C3-C4 63°; C5-C6-O7-C8 -76°; C6-O7-C8-C9 -3°	6.84
4	H15-O1-C2-C3 66°; O1-C2-C3-C4 176°; C5-C6-O7-C8 -172°; C6-O7-C8-C9 -179°	6.87

OC[C@H]1CC[C@H](S)C1:

conformer	shape	ΔE (kJ/mol)
1	H9-O1-C2-C3 -179°; O1-C2-C3-C4 -63°; C5-C6-S7-H18 -61°	0.00
2	H9-O1-C2-C3 179°; O1-C2-C3-C4 -57°; C5-C6-S7-H18 57°	0.21
3	H9-O1-C2-C3 62°; O1-C2-C3-C4 63°; C5-C6-S7-H18 57°	2.08
4	H9-O1-C2-C3 -63°; O1-C2-C3-C4 -176°; C5-C6-S7-H18 -168°	2.30
5	H9-O1-C2-C3 180°; O1-C2-C3-C4 60°; C5-C6-S7-H18 65°	2.44

OC[C@H]1CC[C@H](c2ccc(Cl)cc2)C1:

conformer	shape	ΔE (kJ/mol)
1	H15-O1-C2-C3 179°; O1-C2-C3-C4 -63°; C5-C6-C7-C8 -61°	0.00
2	H15-O1-C2-C3 -61°; O1-C2-C3-C4 63°; C5-C6-C7-C8 -63°	2.05
3	H15-O1-C2-C3 179°; O1-C2-C3-C4 64°; C5-C6-C7-C8 -66°	2.69
4	H15-O1-C2-C3 180°; O1-C2-C3-C4 179°; C5-C6-C7-C8 -66°	2.82
5	H15-O1-C2-C3 62°; O1-C2-C3-C4 179°; C5-C6-C7-C8 -69°	3.20